Bond dissociation enthalpies of C=Cc1ccnnn1 (calculated, isolated molecules, 298.15 K, machine-learned potential, ±0.5 kcal/mol):

| bond | radicals formed | bond dissociation enthalpy (kcal/mol) |
| --- | --- | --- |
| C-H | C=[C]c1ccnnn1 + [H] (hydrogen atom) | 106.6 |
| C-H | C=Cc1c[c]nnn1 + [H] (hydrogen atom) | 107.3 |
| C-H | C=Cc1[c]cnnn1 + [H] (hydrogen atom) | 110.6 |
| C-H | [CH]=Cc1ccnnn1 + [H] (hydrogen atom) | 111.3 |
| C-C | [CH]=C (vinyl radical) + [c]1ccnnn1 | 112.9 |